# Acidities (calculated, gas phase, 298.15 K, machine-learned potential, ±0.02 eV)

## CC(CO)c1ccc(F)cc1

| ion formed | atom | deprotonation enthalpy (eV) |
| --- | --- | --- |
| CC(C[O-])c1ccc(F)cc1 | O | 15.949 |

## CC(CO)c1ccc([N+](=O)[O-])cc1

| ion formed | atom | deprotonation enthalpy (eV) |
| --- | --- | --- |
| CC(C[O-])c1ccc([N+](=O)[O-])cc1 | O | 15.628 |

## CC(CO)c1ccco1

| ion formed | atom | deprotonation enthalpy (eV) |
| --- | --- | --- |
| CC(C[O-])c1ccco1 | O | 16.090 |

## CC(F)CO

| ion formed | atom | deprotonation enthalpy (eV) |
| --- | --- | --- |
| CC(F)C[O-] | O | 16.104 |

## CC(S)CO

| ion formed | atom | deprotonation enthalpy (eV) |
| --- | --- | --- |
| CC([S-])CO | S | 14.914 |
| CC(S)C[O-] | O | 16.013 |

## CCC(Br)CO

| ion formed | atom | deprotonation enthalpy (eV) |
| --- | --- | --- |
| CCC(Br)C[O-] | O | 15.818 |

## CCCC(Br)CO

| ion formed | atom | deprotonation enthalpy (eV) |
| --- | --- | --- |
| CCCC(Br)C[O-] | O | 15.808 |

## CCCC(CO)CC(C)=O

| ion formed | atom | deprotonation enthalpy (eV) |
| --- | --- | --- |
| CCCC([CH-]C(C)=O)CO | C | 15.349 |
| [CH2-]C(=O)CC(CO)CCC | C | 15.402 |
| CCCC(C[O-])CC(C)=O | O | 15.926 |

## CCCC(CO)SC

| ion formed | atom | deprotonation enthalpy (eV) |
| --- | --- | --- |
| CCCC(C[O-])SC | O | 16.027 |

## CCCC(CO)c1ccc(N)cc1

| ion formed | atom | deprotonation enthalpy (eV) |
| --- | --- | --- |
| CCCC(CO)c1ccc([NH-])cc1 | N | 15.691 |
| CCCC(C[O-])c1ccc(N)cc1 | O | 16.135 |

## CCCC(N)CO

| ion formed | atom | deprotonation enthalpy (eV) |
| --- | --- | --- |
| CCCC(N)C[O-] | O | 16.157 |
| CCCC([NH-])CO | N | 16.522 |

## CN(C)CC(CN)CO

| ion formed | atom | deprotonation enthalpy (eV) |
| --- | --- | --- |
| CN(C)CC(CN)C[O-] | O | 16.235 |